# Conformers, calculated (gas phase, atoms numbered as in the SMILES, hydrogens last, machine-learned potential, ±0.1 kcal/mol)

## CCOc1ccnc(S(=O)(=O)c2ccc(S(N)(=O)=O)cc2)n1

{"conformer": "1", "shape": "C1-C2-O3-C4 80°; C2-O3-C4-C5 -179°; N7-C8-S9-O10 43°; C8-S9-C12-C13 94°; C14-C15-S16-N17 117°", "energy_above_the_lowest_kcal_per_mol": 0.00}
{"conformer": "2", "shape": "C1-C2-O3-C4 180°; C2-O3-C4-C5 -180°; N7-C8-S9-O10 -117°; C8-S9-C12-C13 93°; C14-C15-S16-N17 90°", "energy_above_the_lowest_kcal_per_mol": 0.17}
{"conformer": "3", "shape": "C1-C2-O3-C4 80°; C2-O3-C4-C5 -179°; N7-C8-S9-O10 -112°; C8-S9-C12-C13 90°; C14-C15-S16-N17 95°", "energy_above_the_lowest_kcal_per_mol": 0.22}
{"conformer": "4", "shape": "C1-C2-O3-C4 -178°; C2-O3-C4-C5 179°; N7-C8-S9-O10 92°; C8-S9-C12-C13 85°; C14-C15-S16-N17 91°", "energy_above_the_lowest_kcal_per_mol": 0.44}
{"conformer": "5", "shape": "C1-C2-O3-C4 -178°; C2-O3-C4-C5 180°; N7-C8-S9-O10 -148°; C8-S9-C12-C13 92°; C14-C15-S16-N17 -96°", "energy_above_the_lowest_kcal_per_mol": 0.68}

## CCOc1ccnc(SCO)c1

{"conformer": "1", "shape": "C1-C2-O3-C4 180°; C2-O3-C4-C5 -179°; N7-C8-S9-C10 13°; C8-S9-C10-O11 -69°; S9-C10-O11-H22 67°; hydrogen bond O11-H···N7 2.05 Å", "energy_above_the_lowest_kcal_per_mol": 0.00}
{"conformer": "2", "shape": "C1-C2-O3-C4 179°; C2-O3-C4-C5 1°; N7-C8-S9-C10 -14°; C8-S9-C10-O11 69°; S9-C10-O11-H22 -67°; hydrogen bond O11-H···N7 2.05 Å", "energy_above_the_lowest_kcal_per_mol": 0.59}
{"conformer": "3", "shape": "C1-C2-O3-C4 80°; C2-O3-C4-C5 -179°; N7-C8-S9-C10 13°; C8-S9-C10-O11 -69°; S9-C10-O11-H22 67°; hydrogen bond O11-H···N7 2.06 Å", "energy_above_the_lowest_kcal_per_mol": 1.03}
{"conformer": "4", "shape": "C1-C2-O3-C4 79°; C2-O3-C4-C5 3°; N7-C8-S9-C10 13°; C8-S9-C10-O11 -69°; S9-C10-O11-H22 67°; hydrogen bond O11-H···N7 2.05 Å", "energy_above_the_lowest_kcal_per_mol": 1.61}

## CCOc1ccnc2c1CCCC2

{"conformer": "1", "shape": "C1-C2-O3-C4 179°; C2-O3-C4-C5 1°", "energy_above_the_lowest_kcal_per_mol": 0.00}
{"conformer": "2", "shape": "C1-C2-O3-C4 -79°; C2-O3-C4-C5 -3°", "energy_above_the_lowest_kcal_per_mol": 1.12}
{"conformer": "3", "shape": "C1-C2-O3-C4 -79°; C2-O3-C4-C5 -3°", "energy_above_the_lowest_kcal_per_mol": 1.12}

## CCOc1ccnc2c1CCCCC[C@@H]2C

{"conformer": "1", "shape": "C1-C2-O3-C4 -180°; C2-O3-C4-C5 1°", "energy_above_the_lowest_kcal_per_mol": 0.00}
{"conformer": "2", "shape": "C1-C2-O3-C4 -77°; C2-O3-C4-C5 -6°", "energy_above_the_lowest_kcal_per_mol": 1.17}
{"conformer": "3", "shape": "C1-C2-O3-C4 78°; C2-O3-C4-C5 5°", "energy_above_the_lowest_kcal_per_mol": 1.17}
{"conformer": "4", "shape": "C1-C2-O3-C4 79°; C2-O3-C4-C5 3°", "energy_above_the_lowest_kcal_per_mol": 1.80}

## CCOc1ccncc1/C(CC)=N/[C@@]1(/C=N/O)CCCO1

{"conformer": "1", "shape": "C1-C2-O3-C4 77°; C2-O3-C4-C5 7°; C8-C9-C10-C11 -132°; C9-C10-C11-C12 45°; C10-N13-C14-C15 72°", "energy_above_the_lowest_kcal_per_mol": 0.00}
{"conformer": "2", "shape": "C1-C2-O3-C4 180°; C2-O3-C4-C5 0°; C8-C9-C10-C11 132°; C9-C10-C11-C12 115°; C10-N13-C14-C15 102°", "energy_above_the_lowest_kcal_per_mol": 0.85}
{"conformer": "3", "shape": "C1-C2-O3-C4 176°; C2-O3-C4-C5 5°; C8-C9-C10-C11 70°; C9-C10-C11-C12 62°; C10-N13-C14-C15 71°", "energy_above_the_lowest_kcal_per_mol": 1.17}
{"conformer": "4", "shape": "C1-C2-O3-C4 -179°; C2-O3-C4-C5 -2°; C8-C9-C10-C11 -122°; C9-C10-C11-C12 99°; C10-N13-C14-C15 -36°", "energy_above_the_lowest_kcal_per_mol": 1.84}
{"conformer": "5", "shape": "C1-C2-O3-C4 78°; C2-O3-C4-C5 5°; C8-C9-C10-C11 123°; C9-C10-C11-C12 -70°; C10-N13-C14-C15 74°", "energy_above_the_lowest_kcal_per_mol": 2.14}

## CCOc1ccncc1/C(CC)=N\[C@@]1(/C=N/O)CCCO1

{"conformer": "1", "shape": "C1-C2-O3-C4 -178°; C2-O3-C4-C5 -4°; C8-C9-C10-C11 -77°; C9-C10-C11-C12 180°; C10-N13-C14-C15 122°", "energy_above_the_lowest_kcal_per_mol": 0.00}
{"conformer": "2", "shape": "C1-C2-O3-C4 -83°; C2-O3-C4-C5 2°; C8-C9-C10-C11 94°; C9-C10-C11-C12 -69°; C10-N13-C14-C15 -54°", "energy_above_the_lowest_kcal_per_mol": 1.62}
{"conformer": "3", "shape": "C1-C2-O3-C4 80°; C2-O3-C4-C5 3°; C8-C9-C10-C11 77°; C9-C10-C11-C12 179°; C10-N13-C14-C15 121°", "energy_above_the_lowest_kcal_per_mol": 2.67}
{"conformer": "4", "shape": "C1-C2-O3-C4 177°; C2-O3-C4-C5 2°; C8-C9-C10-C11 99°; C9-C10-C11-C12 -70°; C10-N13-C14-C15 92°", "energy_above_the_lowest_kcal_per_mol": 3.05}
{"conformer": "5", "shape": "C1-C2-O3-C4 81°; C2-O3-C4-C5 0°; C8-C9-C10-C11 -99°; C9-C10-C11-C12 71°; C10-N13-C14-C15 56°", "energy_above_the_lowest_kcal_per_mol": 3.38}